# Tautomeric equilibria (calculated, isolated molecules, 298.15 K, ±1.9 kJ/mol)

| tautomer A | tautomer B | ΔH (A to B) (kJ/mol) | ΔG (A to B) (kJ/mol) |
| --- | --- | --- | --- |
| CC(C)(C)c1cc(C(N)=O)ccn1 | CC(C)(C)c1cc(C(=N)O)ccn1 | 47.1 | 48.5 |
| COC(=O)CC(C=O)c1ccc(C)cc1 | COC(=O)CC(=CO)c1ccc(C)cc1 | 20.0 | 24.3 |
| COC(=O)CC(C=O)c1ccc(C)cc1 | COC(O)=CC(=CO)c1ccc(C)cc1 | 120.0 | 120.6 |
| COC(=O)CC(C=O)c1ccc(C)cc1 | COC(O)=CC(C=O)c1ccc(C)cc1 | 109.0 | 109.3 |
| NCc1nc(O)c[nH]1 | NCC1=NCC(O)=N1 | 25.5 | 24.7 |
| NCc1nc(O)c[nH]1 | NCC1=NC(=O)CN1 | -6.3 | -8.2 |
| NCc1nc(O)c[nH]1 | NCC1=NCC(=O)N1 | -24.1 | -24.6 |
| NCc1nc(O)c[nH]1 | NCc1ncc(O)[nH]1 | 21.5 | 20.0 |
| CN(C)CNC(=O)OCc1ccccc1 | CN(C)CN=C(O)OCc1ccccc1 | 65.6 | 68.2 |
| CC(=O)c1ccc(C)cn1 | C=C1C=CC(C(C)=O)N=C1 | 130.7 | 133.7 |
| CC(=O)c1ccc(C)cn1 | C=C1C=CC(C(=C)O)N=C1 | 182.0 | 186.9 |
| CC(=O)c1ccc(C)cn1 | C=C(O)c1ccc(C)cn1 | 35.4 | 39.0 |
| CC(=O)c1ccc(C)cn1 | C=c1ccc(=C(C)O)nc1 | 98.8 | 104.4 |